Computed bond lengths and angles (gas phase, atoms numbered as in the SMILES, hydrogens last):

COc1ccc([C@@H](Br)CN)cc1:

| bond | length (Å) |
| --- | --- |
| C1-O2 | 1.415 |
| O2-C3 | 1.357 |
| C3:C4 | 1.399 |
| C4:C5 | 1.380 |
| C5:C6 | 1.401 |
| C6-C7 | 1.495 |
| C7-Br8 | 1.972 |
| C7-C9 | 1.528 |
| C9-N10 | 1.453 |
| C6:C11 | 1.387 |
| C11:C12 | 1.396 |
| C12:C3 | 1.390 |
| C1-H13 | 1.091 |
| C1-H14 | 1.084 |
| C1-H15 | 1.091 |
| C4-H16 | 1.080 |
| C5-H17 | 1.082 |
| C7-H18 | 1.088 |
| C9-H19 | 1.090 |
| C9-H20 | 1.089 |
| N10-H21 | 1.012 |
| N10-H22 | 1.011 |
| C11-H23 | 1.083 |
| C12-H24 | 1.079 |

| angle | value (degrees) |
| --- | --- |
| C1-O2-C3 | 117.0 |
| O2-C3-C4 | 115.6 |
| O2-C3-C12 | 124.6 |
| C4-C3-C12 | 119.8 |
| C3-C4-C5 | 120.2 |
| C4-C5-C6 | 120.9 |
| C5-C6-C7 | 121.3 |
| C5-C6-C11 | 118.3 |
| C7-C6-C11 | 120.4 |
| C6-C7-Br8 | 110.5 |
| C6-C7-C9 | 114.1 |
| Br8-C7-C9 | 107.7 |
| C7-C9-N10 | 113.7 |
| C6-C11-C12 | 121.6 |

Clc1cccnc1C1CC1:

| bond | length (Å) |
| --- | --- |
| Cl1-C2 | 1.732 |
| C2:C3 | 1.386 |
| C3:C4 | 1.386 |
| C4:C5 | 1.388 |
| C5:N6 | 1.331 |
| N6:C7 | 1.339 |
| C7-C8 | 1.477 |
| C8-C9 | 1.511 |
| C9-C10 | 1.491 |
| C7:C2 | 1.400 |
| C10-C8 | 1.511 |
| C3-H11 | 1.080 |
| C4-H12 | 1.080 |
| C5-H13 | 1.082 |
| C8-H14 | 1.077 |
| C9-H15 | 1.079 |
| C9-H16 | 1.079 |
| C10-H17 | 1.079 |
| C10-H18 | 1.079 |

| angle | value (degrees) |
| --- | --- |
| Cl1-C2-C3 | 118.5 |
| Cl1-C2-C7 | 121.1 |
| C3-C2-C7 | 120.4 |
| C2-C3-C4 | 118.5 |
| C3-C4-C5 | 118.0 |
| C4-C5-N6 | 123.5 |
| C5-N6-C7 | 119.3 |
| N6-C7-C8 | 117.0 |
| N6-C7-C2 | 120.3 |
| C8-C7-C2 | 122.7 |
| C7-C8-C9 | 118.3 |
| C7-C8-C10 | 118.4 |
| C9-C8-C10 | 59.1 |
| C8-C9-C10 | 60.4 |

OC[C@@H](Cc1cccs1)C(F)(F)F:

| bond | length (Å) |
| --- | --- |
| O1-C2 | 1.414 |
| C2-C3 | 1.530 |
| C3-C4 | 1.534 |
| C4-C5 | 1.498 |
| C5:C6 | 1.369 |
| C6:C7 | 1.422 |
| C7:C8 | 1.366 |
| C8:S9 | 1.711 |
| C3-C10 | 1.511 |
| C10-F11 | 1.339 |
| C10-F12 | 1.337 |
| C10-F13 | 1.347 |
| S9:C5 | 1.719 |
| O1-H14 | 0.959 |
| C2-H15 | 1.088 |
| C2-H16 | 1.092 |
| C3-H17 | 1.093 |
| C4-H18 | 1.090 |
| C4-H19 | 1.089 |
| C6-H20 | 1.081 |
| C7-H21 | 1.079 |
| C8-H22 | 1.077 |

| angle | value (degrees) |
| --- | --- |
| O1-C2-C3 | 113.5 |
| C2-C3-C4 | 112.6 |
| C2-C3-C10 | 111.3 |
| C4-C3-C10 | 110.8 |
| C3-C4-C5 | 111.8 |
| C4-C5-C6 | 127.5 |
| C4-C5-S9 | 121.7 |
| C6-C5-S9 | 110.7 |
| C5-C6-C7 | 113.1 |
| C6-C7-C8 | 112.2 |
| C7-C8-S9 | 111.6 |
| C8-S9-C5 | 92.4 |
| C3-C10-F11 | 111.6 |
| C3-C10-F12 | 112.2 |

N#CCC(=O)NCC(F)F:

| bond | length (Å) |
| --- | --- |
| N1#C2 | 1.156 |
| C2-C3 | 1.458 |
| C3-C4 | 1.528 |
| C4=O5 | 1.215 |
| C4-N6 | 1.351 |
| N6-C7 | 1.443 |
| C7-C8 | 1.510 |
| C8-F9 | 1.355 |
| C8-F10 | 1.359 |
| C3-H11 | 1.088 |
| C3-H12 | 1.089 |
| N6-H13 | 1.005 |
| C7-H14 | 1.087 |
| C7-H15 | 1.087 |
| C8-H16 | 1.088 |

| angle | value (degrees) |
| --- | --- |
| N1-C2-C3 | 176.2 |
| C2-C3-C4 | 114.7 |
| C3-C4-O5 | 119.5 |
| C3-C4-N6 | 117.0 |
| O5-C4-N6 | 123.5 |
| C4-N6-C7 | 120.2 |
| N6-C7-C8 | 111.6 |
| C7-C8-F9 | 108.8 |
| C7-C8-F10 | 109.6 |
| F9-C8-F10 | 107.4 |